## Bonds broken and formed (computed, isolated molecules, 298.15 K, bond dissociation enthalpies in kcal/mol, from a machine-learned potential, ±0.5 kcal/mol)

COCc1ccn[nH]1 + ClCl (chlorine) -> Cl (hydrogen chloride) + COCc1cc(Cl)n[nH]1; broken H-C in COCc1ccn[nH]1 117.2, Cl-Cl in ClCl (chlorine) 57.8; formed H-Cl in Cl (hydrogen chloride) 103.0, C-Cl in COCc1cc(Cl)n[nH]1 99.7; ΔH 175.0 - 202.7 = -27.7 kcal/mol